## Bond strengths, calculated (isolated molecules, 298.15 K, ±0.02 eV)

### COc1ccc(CC(Br)N=O)cc1

| bond | radicals formed | bond dissociation enthalpy (eV) |
| --- | --- | --- |
| C-O | [CH3] + [O]c1ccc(CC(Br)N=O)cc1 | 2.832 |
| C-O | C[O] + O=NC(Br)Cc1cc[c]cc1 | 4.434 |
| C-C | COc1cc[c]cc1 + [CH2]C(Br)N=O | 4.434 |
| C-C | [CH2]c1ccc(OC)cc1 + O=N[CH]Br | 2.149 |
| C-Br | COc1ccc(C[CH]N=O)cc1 + [Br] | 1.687 |
| C-N | COc1ccc(C[CH]Br)cc1 + [N]=O | 1.629 |
| C-H | [CH2]Oc1ccc(CC(Br)N=O)cc1 + [H] | 4.241 |
| C-H | COc1[c]cc(CC(Br)N=O)cc1 + [H] | 4.891 |
| C-H | COc1c[c]c(CC(Br)N=O)cc1 + [H] | 4.881 |
| C-H | COc1ccc([CH]C(Br)N=O)cc1 + [H] | 3.740 |
| C-H | COc1ccc(C[C](Br)N=O)cc1 + [H] | 3.114 |

### Nc1cccc(C(=O)CF)c1

| bond | radicals formed | bond dissociation enthalpy (eV) |
| --- | --- | --- |
| C-N | [NH2] + O=C(CF)c1c[c]ccc1 | 4.540 |
| C-C | Nc1c[c]ccc1 + O=[C]CF | 4.242 |
| C-C | Nc1cccc([C]=O)c1 + [CH2]F | 3.538 |
| C-F | [CH2]C(=O)c1cccc(N)c1 + [F] | 4.444 |
| N-H | [NH]c1cccc(C(=O)CF)c1 + [H] | 3.995 |
| C-H | Nc1[c]ccc(C(=O)CF)c1 + [H] | 4.912 |
| C-H | Nc1c[c]cc(C(=O)CF)c1 + [H] | 4.893 |
| C-H | Nc1cc[c]c(C(=O)CF)c1 + [H] | 4.876 |
| C-H | Nc1cccc(C(=O)[CH]F)c1 + [H] | 3.936 |
| C-H | Nc1[c]c(C(=O)CF)ccc1 + [H] | 4.880 |

### O=C(O)c1ccnc(C(=O)O)n1

| bond | radicals formed | bond dissociation enthalpy (eV) |
| --- | --- | --- |
| C-O | O=[C]c1ccnc(C(=O)O)n1 + [OH] | 4.937 |
| C-C | O=[C]O + O=C(O)c1n[c]ccn1 | 4.351 |
| C-C | O=C(O)c1ccn[c]n1 + O=[C]O | 4.302 |
| C-O | O=[C]c1nccc(C(=O)O)n1 + [OH] | 4.787 |
| O-H | [O]C(=O)c1ccnc(C(=O)O)n1 + [H] | 4.968 |
| C-H | O=C(O)c1[c]cnc(C(=O)O)n1 + [H] | 5.114 |
| C-H | O=C(O)c1c[c]nc(C(=O)O)n1 + [H] | 4.751 |
| O-H | [O]C(=O)c1nccc(C(=O)O)n1 + [H] | 4.823 |

### Cc1cccc(C)c1C=O

| bond | radicals formed | bond dissociation enthalpy (eV) |
| --- | --- | --- |
| C-C | [CH3] + Cc1ccc[c]c1C=O | 4.381 |
| C-C | Cc1[c]c(C)ccc1 + [CH]=O | 4.146 |
| C-H | [CH2]c1cccc(C)c1C=O + [H] | 3.916 |
| C-H | Cc1[c]ccc(C)c1C=O + [H] | 4.899 |
| C-H | Cc1c[c]cc(C)c1C=O + [H] | 4.875 |
| C-H | Cc1cccc(C)c1[C]=O + [H] | 3.818 |

### Cc1ncccc1Cl

| bond | radicals formed | bond dissociation enthalpy (eV) |
| --- | --- | --- |
| C-C | [CH3] + Clc1[c]nccc1 | 4.411 |
| C-Cl | Cc1[c]cccn1 + [Cl] | 4.193 |
| C-H | [CH2]c1ncccc1Cl + [H] | 3.957 |
| C-H | Cc1n[c]ccc1Cl + [H] | 4.678 |
| C-H | Cc1nc[c]cc1Cl + [H] | 4.919 |
| C-H | Cc1ncc[c]c1Cl + [H] | 4.933 |

### C1CCC(C2CO2)CC1

| bond | radicals formed | bond dissociation enthalpy (eV) |
| --- | --- | --- |
| C-C | [CH]1CCCCC1 + [CH]1CO1 | 4.160 |
| C-H | [CH]1CCC(C2CO2)CC1 + [H] | 4.297 |
| C-H | [CH]1CCCC(C2CO2)C1 + [H] | 4.296 |
| C-H | [CH]1CCCCC1C1CO1 + [H] | 4.315 |
| C-H | C1CC[C](C2CO2)CC1 + [H] | 4.142 |
| C-H | C1CCC([C]2CO2)CC1 + [H] | 4.452 |
| C-H | [CH]1OC1C1CCCCC1 + [H] | 4.495 |

### CSN1CCC(c2ccccc2)CC1

| bond | radicals formed | bond dissociation enthalpy (eV) |
| --- | --- | --- |
| C-S | [CH3] + [S]N1CCC(c2ccccc2)CC1 | 2.383 |
| N-S | C[S] + c1ccc(C2CC[N]CC2)cc1 | 2.587 |
| C-C | CSN1CC[CH]CC1 + [c]1ccccc1 | 4.311 |
| C-H | [CH2]SN1CCC(c2ccccc2)CC1 + [H] | 4.077 |
| C-H | CSN1[CH]CC(c2ccccc2)CC1 + [H] | 3.904 |
| C-H | CSN1C[CH]C(c2ccccc2)CC1 + [H] | 4.273 |
| C-H | CSN1CC[C](c2ccccc2)CC1 + [H] | 3.720 |
| C-H | CSN1CCC(c2[c]cccc2)CC1 + [H] | 4.753 |
| C-H | CSN1CCC(c2c[c]ccc2)CC1 + [H] | 4.800 |
| C-H | CSN1CCC(c2cc[c]cc2)CC1 + [H] | 4.772 |

### O=C(Nc1cccnc1)NC1CC2CCCCC2O1

| bond | radicals formed | bond dissociation enthalpy (eV) |
| --- | --- | --- |
| C-N | O=[C]NC1CC2CCCCC2O1 + [NH]c1cccnc1 | 3.670 |
| C-N | [NH]C(=O)NC1CC2CCCCC2O1 + [c]1cccnc1 | 4.720 |
| C-N | O=[C]Nc1cccnc1 + [NH]C1CC2CCCCC2O1 | 4.248 |
| C-N | [NH]C(=O)Nc1cccnc1 + [CH]1CC2CCCCC2O1 | 3.996 |
| N-H | O=C([N]c1cccnc1)NC1CC2CCCCC2O1 + [H] | 4.201 |
| C-H | O=C(Nc1[c]ccnc1)NC1CC2CCCCC2O1 + [H] | 4.969 |
| C-H | O=C(Nc1c[c]cnc1)NC1CC2CCCCC2O1 + [H] | 4.950 |
| C-H | O=C(Nc1cc[c]nc1)NC1CC2CCCCC2O1 + [H] | 4.757 |
| C-H | O=C(Nc1[c]nccc1)NC1CC2CCCCC2O1 + [H] | 4.664 |
| N-H | O=C([N]C1CC2CCCCC2O1)Nc1cccnc1 + [H] | 4.522 |
| C-H | O=C(N[C]1CC2CCCCC2O1)Nc1cccnc1 + [H] | 4.092 |
| C-H | O=C(Nc1cccnc1)NC1[CH]C2CCCCC2O1 + [H] | 4.404 |
| C-H | O=C(Nc1cccnc1)NC1C[C]2CCCCC2O1 + [H] | 4.200 |
| C-H | O=C(Nc1cccnc1)NC1CC2[CH]CCCC2O1 + [H] | 4.320 |
| C-H | O=C(Nc1cccnc1)NC1CC2C[CH]CCC2O1 + [H] | 4.353 |
| C-H | O=C(Nc1cccnc1)NC1CC2CC[CH]CC2O1 + [H] | 4.350 |
| C-H | O=C(Nc1cccnc1)NC1CC2CCC[CH]C2O1 + [H] | 4.373 |
| C-H | O=C(Nc1cccnc1)NC1CC2CCCC[C]2O1 + [H] | 4.144 |